Bonds broken and formed, computed (isolated molecules, 298.15 K, bond dissociation enthalpies in kJ/mol, from a machine-learned potential, ±2 kJ/mol)

CCC(SC)C(=O)NCCl + N (ammonia) -> CSN + CCCC(=O)NCCl; broken S-C in CCC(SC)C(=O)NCCl 286.2, N-H in N (ammonia) 448.6; formed S-N in CSN 280.9, C-H in CCCC(=O)NCCl 393.5; ΔH 734.8 - 674.4 = 60.4 kJ/mol